# Computed conformers (isolated molecules, atoms numbered as in the SMILES, hydrogens last, ±0.4 kJ/mol)

## C=C[C@@H](N/C=C/C(=O)O)OC(C)=O

conformer	shape	relative energy (kJ/mol)
1	C1-C2-C3-N4 -126°; C2-C3-N4-C5 53°; C3-N4-C5-C6 159°; C5-C6-C7-O8 0°; C6-C7-O9-H21 -180°	0.00
2	C1-C2-C3-N4 20°; C2-C3-N4-C5 -169°; C3-N4-C5-C6 11°; C5-C6-C7-O8 0°; C6-C7-O9-H21 180°	4.72
3	C1-C2-C3-N4 113°; C2-C3-N4-C5 50°; C3-N4-C5-C6 160°; C5-C6-C7-O8 0°; C6-C7-O9-H21 -180°	5.62
4	C1-C2-C3-N4 18°; C2-C3-N4-C5 70°; C3-N4-C5-C6 -11°; C5-C6-C7-O8 -178°; C6-C7-O9-H21 -180°	7.59
5	C1-C2-C3-N4 -117°; C2-C3-N4-C5 -164°; C3-N4-C5-C6 -161°; C5-C6-C7-O8 0°; C6-C7-O9-H21 180°	7.86

## C/C(=C/N(C)C)C1CC1

conformer	shape	relative energy (kJ/mol)
1	C2-C3-N4-C5 73°; C1-C2-C7-C8 57°	0.00
2	C2-C3-N4-C5 57°; C1-C2-C7-C8 -69°	2.77
3	C2-C3-N4-C5 156°; C1-C2-C7-C8 36°	13.30

## C/C(=C\N(C)C)C1CC1

conformer	shape	relative energy (kJ/mol)
1	C2-C3-N4-C5 -157°; C1-C2-C7-C8 -32°	0.00
2	C2-C3-N4-C5 74°; C1-C2-C7-C8 149°	0.44
3	C2-C3-N4-C5 160°; C1-C2-C7-C8 83°	0.75
4	C2-C3-N4-C5 27°; C1-C2-C7-C8 -78°	9.78

## CN(C)/C=N/CB(O)O

conformer	shape	relative energy (kJ/mol)
1	C1-N2-C4-N5 -155°; C4-N5-C6-B7 -135°; N5-C6-B7-O8 173°; C6-B7-O8-H19 179°; C6-B7-O9-H20 0°; hydrogen bond O9-H···N5 2.15 Å	0.00
2	C1-N2-C4-N5 156°; C4-N5-C6-B7 134°; N5-C6-B7-O8 6°; C6-B7-O8-H19 0°; C6-B7-O9-H20 1°; hydrogen bond O8-H···N5 2.14 Å	9.64
3	C1-N2-C4-N5 153°; C4-N5-C6-B7 102°; N5-C6-B7-O8 -38°; C6-B7-O8-H19 -178°; C6-B7-O9-H20 -5°	22.61

## CO[C@@H]1[C@@H](O)[C@@H](O[C@@H](C)C(F)(F)CCO)[C@@H]1C=O

conformer	shape	relative energy (kJ/mol)
1	C1-O2-C3-C4 -72°; C3-C4-O5-H24 78°; C4-C6-O7-C8 -152°; C6-O7-C8-C9 158°; O7-C8-C10-F11 -53°; hydrogen bond O5-H···O7 2.13 Å	0.00
2	C1-O2-C3-C4 -72°; C3-C4-O5-H24 80°; C4-C6-O7-C8 -178°; C6-O7-C8-C9 77°; O7-C8-C10-F11 178°; hydrogen bond O5-H···O7 2.14 Å	3.51
3	C1-O2-C3-C4 -82°; C3-C4-O5-H24 130°; C4-C6-O7-C8 -179°; C6-O7-C8-C9 114°; O7-C8-C10-F11 64°; hydrogen bond O5-H···O7 2.14 Å	7.67
4	C1-O2-C3-C4 -73°; C3-C4-O5-H24 74°; C4-C6-O7-C8 179°; C6-O7-C8-C9 100°; O7-C8-C10-F11 -54°; hydrogen bond O5-H···O7 2.16 Å	8.87
5	C1-O2-C3-C4 -72°; C3-C4-O5-H24 77°; C4-C6-O7-C8 -154°; C6-O7-C8-C9 158°; O7-C8-C10-F11 -51°; hydrogen bond O5-H···O7 2.13 Å	10.39